Geometry, computed (gas phase, Å, at the energy minimum):

ON[C@@H]1NC[C@@H]2NCN[C@@H]2N1, C5H13N5O:

24
ON[C@@H]1NC[C@@H]2NCN[C@@H]2N1 C5H13N5O
N 2.129 -1.042 -0.689
H 0.444 -2.291 0.948
H 0.240 -1.680 -1.362
N -1.364 2.072 -1.152
H 0.351 0.564 -2.042
H -1.854 0.073 -1.219
H -0.768 2.664 -0.579
H 2.523 -0.348 -1.309
H 1.165 0.467 1.449
C 0.334 -1.218 0.777
H -1.783 -1.464 0.686
N -1.258 0.601 0.741
H -2.184 0.921 0.997
H -3.115 2.667 -1.566
O -2.696 2.424 -0.739
C -1.062 -0.782 1.159
N 1.384 -0.522 1.514
C -1.126 0.719 -0.696
H -1.185 -0.851 2.238
H 3.049 -1.699 1.087
N 0.246 0.427 -1.044
C 2.570 -0.794 0.714
C 0.679 -0.934 -0.690
H 3.281 0.027 0.779

Rotational constants (GHz): 2.438, 0.743, 0.652

ON[C@@H]1NCC[C@@H](C[C@H]2NCC[C@@H]3CCOC[C@H]32)S1, C13H25N3O2S:

44
ON[C@@H]1NCC[C@@H](C[C@H]2NCC[C@@H]3CCOC[C@H]32)S1 C13H25N3O2S
H -0.606 -3.793 1.438
H -1.430 -2.906 3.841
N -0.865 -1.309 -0.843
H 0.610 -2.653 0.883
H -2.250 -2.787 -0.129
C -0.970 -1.747 2.075
H 1.071 3.753 -3.239
H -2.653 -0.965 1.044
C 0.455 0.387 0.348
H -0.830 -3.380 -0.981
C -0.460 -2.781 1.056
O 1.810 2.451 -5.211
H 2.908 3.691 -1.945
N 1.333 1.805 -4.020
H 0.417 1.229 1.043
H 2.737 2.204 -5.227
H -2.645 -3.014 2.572
C -1.963 -2.329 3.084
C -2.773 -1.195 3.732
S 0.244 2.241 -1.626
N 2.795 2.878 -2.535
H 3.349 0.884 -2.614
C 1.421 2.765 -2.929
H -0.125 -1.340 2.633
H 0.352 1.651 -4.220
H -1.442 -1.136 -1.653
O -2.047 0.022 3.707
H -2.841 1.080 2.118
C -1.677 -0.589 1.369
H 3.128 0.385 -0.202
H 1.068 -0.391 0.811
H -2.985 -1.402 4.778
H -1.536 0.621 -0.391
C 1.171 0.836 -0.917
H 2.616 2.043 0.115
C 2.607 1.245 -0.633
H 1.152 0.021 -1.641
C -1.174 -2.623 -0.276
H 4.391 1.916 -1.644
H -3.731 -1.059 3.217
C -1.931 0.529 2.384
C -0.950 -0.167 0.092
C 3.352 1.694 -1.884
H -1.104 1.235 2.418

Rotational constants (GHz): 0.795, 0.154, 0.147

ON[C@@H]1NCC[C@H](C[C@@H]2NCC[C@@H]3CCOC[C@@H]32)S1, C13H25N3O2S:

44
ON[C@@H]1NCC[C@H](C[C@@H]2NCC[C@@H]3CCOC[C@@H]32)S1 C13H25N3O2S
H 0.730 -3.587 3.415
H -0.384 -1.088 -0.906
H 2.039 -1.863 2.067
H -1.914 3.653 -0.779
C 0.955 -1.990 1.969
H 0.961 -2.970 -1.359
N 0.501 1.157 -3.519
C -0.852 1.600 -3.213
H -1.485 1.228 -4.017
C -1.102 -2.464 3.333
C 0.413 -2.549 3.284
N -0.915 3.041 -3.182
H 0.724 0.082 2.474
C -1.165 -0.643 1.855
C -0.217 3.676 -2.066
C 1.197 -2.322 -0.514
H -1.630 -1.254 1.071
C -0.874 3.328 -0.739
H -0.288 4.752 -2.218
O -1.540 -1.133 3.130
S -1.670 0.902 -1.728
H 1.141 1.478 -2.800
H 0.814 -1.971 4.119
H -1.519 1.686 0.443
H 0.852 1.977 0.865
C 0.879 -0.085 0.344
H -0.543 3.384 -4.058
C 0.353 -0.597 1.698
C -0.846 1.835 -0.399
H -1.595 0.353 1.802
H -1.558 -3.119 2.582
H -0.343 -3.181 0.701
H 1.970 -0.098 0.458
H 0.855 3.441 -2.029
C 0.718 -2.938 0.794
H -0.374 3.882 0.059
H -1.478 -2.760 4.310
H 2.284 -2.204 -0.490
H 1.240 -3.880 0.977
N 0.618 -1.004 -0.770
O 0.598 -0.255 -3.550
H 1.260 1.657 -0.798
H 0.625 -0.535 -2.611
C 0.565 1.376 -0.006

Rotational constants (GHz): 0.683, 0.215, 0.187